Distorted molecules: calculated positions (pm) and forces (nN, ±0.014); atoms in the order of the SMILES, hydrogens last

## Clc1cccc(Oc2ccccc2)c1

Energy above the relaxed shape: 62 zJ

Positions:
Cl1 -312.0 153.5 -216.1
C2 -233.8 6.5 -168.4
C3 -265.2 -111.6 -234.3
C4 -199.5 -219.3 -189.1
C5 -108.5 -227.6 -91.3
C6 -78.9 -107.7 -27.4
O7 9.1 -114.1 77.5
C8 89.4 -5.1 103.6
C9 158.8 60.5 2.5
C10 244.0 165.1 35.9
C11 260.4 203.2 168.8
C12 191.0 136.0 268.7
C13 104.8 31.7 236.4
C14 -141.8 10.7 -64.6
H15 -337.2 -111.3 -314.7
H16 -224.9 -321.5 -244.2
H17 -58.2 -317.6 -59.4
H18 146.2 30.0 -100.3
H19 298.1 216.5 -42.2
H20 326.9 284.6 194.0
H21 203.3 164.8 372.1
H22 49.8 -21.7 312.4
H23 -119.7 103.8 -14.6

Forces:
Cl1 -0.010 0.097 0.025
C2 -0.220 0.686 -0.066
C3 -0.967 3.765 -0.095
C4 -2.315 -9.360 -4.996
C5 2.223 1.481 2.853
C6 0.465 0.027 0.568
O7 0.012 0.085 -0.027
C8 0.031 0.025 0.032
C9 0.023 0.025 0.052
C10 -0.011 0.002 0.019
C11 -0.013 -0.009 -0.033
C12 -0.016 -0.005 -0.001
C13 0.030 0.039 0.004
C14 0.006 0.071 -0.017
H15 0.141 -0.294 0.082
H16 0.859 3.489 1.869
H17 -0.216 -0.066 -0.246
H18 -0.005 -0.013 -0.032
H19 0.000 -0.007 0.001
H20 0.003 -0.005 -0.001
H21 -0.001 -0.004 -0.002
H22 -0.010 -0.016 0.016
H23 -0.005 -0.015 -0.006

## OCc1cccc(CC2CCC2)c1

Energy above the relaxed shape: 348 zJ

Positions:
O1 -25.3 -88.9 -369.4
C2 -86.7 38.8 -358.5
C3 -107.6 82.0 -215.8
C4 -229.7 133.8 -174.2
C5 -246.9 175.0 -42.3
C6 -142.5 163.3 48.4
C7 -19.3 110.6 8.7
C8 91.6 91.9 108.5
C9 105.0 -38.4 168.7
C10 92.1 -171.8 108.5
C11 164.3 -229.1 232.5
C12 191.5 -84.0 277.8
C13 -3.4 70.8 -123.7
H14 -76.9 -150.4 -316.8
H15 -19.1 107.3 -409.3
H16 -182.2 40.9 -411.7
H17 -311.4 142.4 -244.8
H18 -341.8 216.0 -10.5
H19 -156.1 195.3 150.9
H20 187.9 91.5 57.0
H21 92.8 175.5 178.9
H22 -17.9 -38.6 239.9
H23 1.9 -221.5 73.6
H24 161.0 -160.1 24.7
H25 250.0 -294.0 215.9
H26 94.4 -278.9 299.4
H27 184.2 -60.7 383.9
H28 287.4 -48.4 240.1
H29 91.4 29.9 -156.5

Forces:
O1 -0.004 -0.010 0.035
C2 -0.050 -0.005 -0.033
C3 0.020 -0.004 -0.005
C4 -0.017 -0.002 -0.005
C5 -0.008 0.052 -0.022
C6 0.161 0.003 0.112
C7 -0.114 -0.533 0.123
C8 2.643 2.153 -2.582
C9 -15.440 0.291 8.605
C10 3.063 -1.410 -2.596
C11 -0.247 -0.370 0.328
C12 4.250 -0.446 -0.495
C13 0.047 -0.023 -0.004
H14 0.010 0.006 -0.023
H15 0.023 0.010 -0.012
H16 0.015 0.000 0.023
H17 0.018 -0.005 0.011
H18 0.013 -0.011 0.006
H19 -0.009 -0.046 0.019
H20 0.501 1.810 -1.201
H21 0.048 -0.559 0.276
H22 4.009 -0.069 -2.305
H23 -0.282 0.923 0.183
H24 0.485 -1.706 -0.879
H25 -0.055 0.058 0.002
H26 -0.006 0.045 -0.021
H27 -0.640 0.587 -0.487
H28 1.587 -0.748 0.944
H29 -0.022 0.006 0.005